Geometry (computed, gas phase, Å, at the energy minimum)

**O[C@H]1CCC[C@H](O)O1, C5H10O3**

18
O[C@H]1CCC[C@H](O)O1 C5H10O3
H 0.2651 1.5875 1.3616
H 0.9096 -1.3745 1.0104
O -0.0549 0.0042 -2.6885
C 1.2555 -0.0452 -0.6454
O -1.7281 -0.9845 0.9098
H -0.3576 -1.3385 -1.2532
H -0.1827 0.2892 2.4708
C 1.1317 -0.3184 0.8494
C 0.0059 0.5293 1.4256
H 1.5405 0.9976 -0.8157
H 0.1513 0.9381 -2.7807
H 2.0702 -0.1031 1.3589
H -2.5471 -1.1093 0.4239
O -1.0901 0.5220 -0.7438
H 2.0086 -0.6810 -1.1098
H -2.0314 1.0543 0.9173
C -1.2733 0.3206 0.6402
C -0.0731 -0.2881 -1.3309

Rotational constants (GHz): 3.080, 1.916, 1.427

**CS(=O)(=O)c1cc(C=O)oc1C1CC1, C9H10O4S**

24
CS(=O)(=O)c1cc(C=O)oc1C1CC1 C9H10O4S
C -2.4352 1.9503 -0.2544
O 1.2917 -3.6104 -1.9187
C 2.7563 0.3957 1.0630
C -0.9439 -0.3107 0.2660
H 2.8264 2.2410 -0.1700
H 2.6369 0.6901 -1.1201
H -2.8755 1.4290 -1.0996
C -1.2846 -1.5205 -0.4056
H -1.5198 2.4629 -0.5371
H -2.2688 -1.9409 -0.5196
H -3.1483 2.6496 0.1769
H 2.9943 -0.6494 0.9404
C 0.1834 -3.2633 -1.5788
C 2.5423 1.2005 -0.1740
O -3.2618 0.0378 1.2864
O 0.9334 -1.2312 -0.4795
H -0.7127 -3.8615 -1.8104
H 0.8895 1.5889 1.2840
S -2.0691 0.7824 1.0185
C 1.3547 0.8209 0.6877
C -0.1067 -2.0433 -0.8417
H 3.1863 0.8792 1.9256
C 0.4218 -0.1837 0.1952
O -1.3906 1.4864 2.0656

Rotational constants (GHz): 0.850, 0.483, 0.339